# Calculated conformers (isolated molecules, atoms numbered as in the SMILES, hydrogens last, ±0.004 eV)

## C#C[C@@](C)(SCF)[C@@H]1C[C@@](C#C)(OC(F)(F)F)N[C@@]1(N)F

| conformer | shape | energy above the lowest (eV) |
| --- | --- | --- |
| 1 | C2-C3-S5-C6 58°; C3-S5-C6-F7 84°; C2-C3-C8-C9 179°; C9-C10-O13-C14 -174°; C10-O13-C14-F15 85° | 0.000 |
| 2 | C2-C3-S5-C6 -165°; C3-S5-C6-F7 -70°; C2-C3-C8-C9 63°; C9-C10-O13-C14 -48°; C10-O13-C14-F15 -40° | 0.046 |
| 3 | C2-C3-S5-C6 -162°; C3-S5-C6-F7 -68°; C2-C3-C8-C9 63°; C9-C10-O13-C14 -87°; C10-O13-C14-F15 -81° | 0.057 |
| 4 | C2-C3-S5-C6 -55°; C3-S5-C6-F7 -82°; C2-C3-C8-C9 52°; C9-C10-O13-C14 80°; C10-O13-C14-F15 -46° | 0.079 |
| 5 | C2-C3-S5-C6 58°; C3-S5-C6-F7 81°; C2-C3-C8-C9 -176°; C9-C10-O13-C14 -171°; C10-O13-C14-F15 -36° | 0.100 |

## C#C[C@@](C)(SCF)[C@@H]1C[C@@](C#C)(OC(F)(F)F)N[C@]1(N)F

| conformer | shape | energy above the lowest (eV) |
| --- | --- | --- |
| 1 | C2-C3-S5-C6 55°; C3-S5-C6-F7 82°; C2-C3-C8-C9 174°; C9-C10-O13-C14 -173°; C10-O13-C14-F15 -37° | 0.000 |
| 2 | C2-C3-S5-C6 47°; C3-S5-C6-F7 76°; C2-C3-C8-C9 169°; C9-C10-O13-C14 53°; C10-O13-C14-F15 -67° | 0.087 |
| 3 | C2-C3-S5-C6 -166°; C3-S5-C6-F7 -73°; C2-C3-C8-C9 54°; C9-C10-O13-C14 -173°; C10-O13-C14-F15 -34° | 0.088 |
| 4 | C2-C3-S5-C6 37°; C3-S5-C6-F7 103°; C2-C3-C8-C9 52°; C9-C10-O13-C14 -88°; C10-O13-C14-F15 -81° | 0.099 |
| 5 | C2-C3-S5-C6 -53°; C3-S5-C6-F7 -81°; C2-C3-C8-C9 178°; C9-C10-O13-C14 39°; C10-O13-C14-F15 39° | 0.185 |

## C#C[C@@](C)(SCF)[C@H]1C[C@@](C#C)(OC(F)(F)F)N[C@@]1(N)F

| conformer | shape | energy above the lowest (eV) |
| --- | --- | --- |
| 1 | C2-C3-S5-C6 48°; C3-S5-C6-F7 78°; C2-C3-C8-C9 60°; C9-C10-O13-C14 157°; C10-O13-C14-F15 -86° | 0.000 |
| 2 | C2-C3-S5-C6 49°; C3-S5-C6-F7 79°; C2-C3-C8-C9 64°; C9-C10-O13-C14 -171°; C10-O13-C14-F15 86° | 0.017 |
| 3 | C2-C3-S5-C6 48°; C3-S5-C6-F7 78°; C2-C3-C8-C9 60°; C9-C10-O13-C14 -78°; C10-O13-C14-F15 160° | 0.043 |
| 4 | C2-C3-S5-C6 -61°; C3-S5-C6-F7 -82°; C2-C3-C8-C9 57°; C9-C10-O13-C14 -170°; C10-O13-C14-F15 86° | 0.059 |
| 5 | C2-C3-S5-C6 -62°; C3-S5-C6-F7 -82°; C2-C3-C8-C9 57°; C9-C10-O13-C14 88°; C10-O13-C14-F15 -167° | 0.120 |

## C#C[C@@]1(OC(F)(F)F)CS[C@@H](CNC(C)=O)[C@H]2C[C@@H](SC)O[C@]21F

| conformer | shape | energy above the lowest (eV) |
| --- | --- | --- |
| 1 | C2-C3-O4-C5 74°; C3-O4-C5-F6 -43°; S10-C11-C12-N13 -167°; C11-C12-N13-C14 -103°; C12-N13-C14-C15 -179° | 0.000 |
| 2 | C2-C3-O4-C5 36°; C3-O4-C5-F6 -77°; S10-C11-C12-N13 -65°; C11-C12-N13-C14 -79°; C12-N13-C14-C15 175°; C2 on C3 equatorial; O4 on C3 axial; C12 on C11 axial; C18 on C17 equatorial; O22 on C23 axial; F24 on C23 equatorial | 0.004 |
| 3 | C2-C3-O4-C5 41°; C3-O4-C5-F6 41°; S10-C11-C12-N13 -60°; C11-C12-N13-C14 171°; C12-N13-C14-C15 -178° | 0.027 |
| 4 | C2-C3-O4-C5 43°; C3-O4-C5-F6 -80°; S10-C11-C12-N13 57°; C11-C12-N13-C14 110°; C12-N13-C14-C15 -178° | 0.086 |
| 5 | C2-C3-O4-C5 37°; C3-O4-C5-F6 44°; S10-C11-C12-N13 -66°; C11-C12-N13-C14 -78°; C12-N13-C14-C15 173°; C2 on C3 equatorial; O4 on C3 axial; C12 on C11 axial; C18 on C17 equatorial; O22 on C23 axial; F24 on C23 equatorial | 0.120 |

## C#C[C@@]1(OC(F)(F)F)CS[C@H](CNC(C)=O)[C@@H]2C[C@@H](SC)O[C@@]21F

| conformer | shape | energy above the lowest (eV) |
| --- | --- | --- |
| 1 | C2-C3-O4-C5 38°; C3-O4-C5-F6 -78°; S10-C11-C12-N13 63°; C11-C12-N13-C14 75°; C12-N13-C14-C15 -175° | 0.000 |
| 2 | C2-C3-O4-C5 37°; C3-O4-C5-F6 164°; S10-C11-C12-N13 171°; C11-C12-N13-C14 107°; C12-N13-C14-C15 -176° | 0.020 |
| 3 | C2-C3-O4-C5 79°; C3-O4-C5-F6 -44°; S10-C11-C12-N13 62°; C11-C12-N13-C14 79°; C12-N13-C14-C15 -173°; C2 on C3 axial; O4 on C3 equatorial; C12 on C11 axial; C18 on C17 equatorial; O22 on C23 axial; F24 on C23 equatorial | 0.048 |
| 4 | C2-C3-O4-C5 -64°; C3-O4-C5-F6 163°; S10-C11-C12-N13 169°; C11-C12-N13-C14 104°; C12-N13-C14-C15 -180° | 0.055 |
| 5 | C2-C3-O4-C5 39°; C3-O4-C5-F6 44°; S10-C11-C12-N13 65°; C11-C12-N13-C14 75°; C12-N13-C14-C15 -173° | 0.103 |

## C#C[C@@]1(OC(F)(F)F)CS[C@H](CNC(C)=O)[C@@H]2C[C@@H](SC)O[C@]21F

| conformer | shape | energy above the lowest (eV) |
| --- | --- | --- |
| 1 | C2-C3-O4-C5 78°; C3-O4-C5-F6 -42°; S10-C11-C12-N13 67°; C11-C12-N13-C14 76°; C12-N13-C14-C15 -174°; C2 on C3 axial; O4 on C3 equatorial; C12 on C11 axial; C18 on C17 equatorial; O22 on C23 equatorial; F24 on C23 axial | 0.000 |
| 2 | C2-C3-O4-C5 -170°; C3-O4-C5-F6 75°; S10-C11-C12-N13 67°; C11-C12-N13-C14 76°; C12-N13-C14-C15 -177°; C2 on C3 axial; O4 on C3 equatorial; C12 on C11 axial; C18 on C17 equatorial; O22 on C23 equatorial; F24 on C23 axial | 0.086 |
| 3 | C2-C3-O4-C5 79°; C3-O4-C5-F6 78°; S10-C11-C12-N13 52°; C11-C12-N13-C14 -97°; C12-N13-C14-C15 171°; C2 on C3 axial; O4 on C3 equatorial; C12 on C11 axial; C18 on C17 equatorial; O22 on C23 equatorial; F24 on C23 axial | 0.098 |
| 4 | C2-C3-O4-C5 78°; C3-O4-C5-F6 -163°; S10-C11-C12-N13 63°; C11-C12-N13-C14 153°; C12-N13-C14-C15 -14°; C2 on C3 axial; O4 on C3 equatorial; C12 on C11 axial; C18 on C17 equatorial; O22 on C23 equatorial; F24 on C23 axial | 0.116 |
| 5 | C2-C3-O4-C5 -168°; C3-O4-C5-F6 74°; S10-C11-C12-N13 68°; C11-C12-N13-C14 77°; C12-N13-C14-C15 -176°; C2 on C3 axial; O4 on C3 equatorial; C12 on C11 axial; C18 on C17 equatorial; O22 on C23 equatorial; F24 on C23 axial | 0.148 |